Tautomeric equilibria, computed (isolated molecules, 298.15 K, ±1.4 to 3 kJ/mol)

{"tautomer_a": "CC(Br)CC(=N)O", "tautomer_b": "CC(Br)CC(N)=O", "delta_h_a_to_b_kj_per_mol": -50, "delta_g_a_to_b_kj_per_mol": -51, "b_at_equilibrium": ">99"}
{"tautomer_a": "CC(Br)C=C(N)O", "tautomer_b": "CC(Br)CC(N)=O", "delta_h_a_to_b_kj_per_mol": -91, "delta_g_a_to_b_kj_per_mol": -93, "b_at_equilibrium": ">99"}
{"tautomer_a": "CC(=O)OCN(C)C(O)=Cc1ccccc1", "tautomer_b": "CC(=O)OCN(C)C(=O)Cc1ccccc1", "delta_h_a_to_b_kj_per_mol": -77, "delta_g_a_to_b_kj_per_mol": -80, "b_at_equilibrium": ">99"}
{"tautomer_a": "C=C(O)OCN(C)C(=O)Cc1ccccc1", "tautomer_b": "CC(=O)OCN(C)C(=O)Cc1ccccc1", "delta_h_a_to_b_kj_per_mol": -115, "delta_g_a_to_b_kj_per_mol": -118, "b_at_equilibrium": ">99"}
{"tautomer_a": "C=C(O)OCN(C)C(O)=Cc1ccccc1", "tautomer_b": "CC(=O)OCN(C)C(=O)Cc1ccccc1", "delta_h_a_to_b_kj_per_mol": -192, "delta_g_a_to_b_kj_per_mol": -195, "b_at_equilibrium": ">99"}
{"tautomer_a": "C=C(O)Nc1cscc1C=O", "tautomer_b": "CC(=O)Nc1cscc1C=O", "delta_h_a_to_b_kj_per_mol": -111, "delta_g_a_to_b_kj_per_mol": -112, "b_at_equilibrium": ">99"}
{"tautomer_a": "CC(O)=Nc1cscc1C=O", "tautomer_b": "CC(=O)Nc1cscc1C=O", "delta_h_a_to_b_kj_per_mol": -66, "delta_g_a_to_b_kj_per_mol": -68, "b_at_equilibrium": ">99"}
{"tautomer_a": "C[Si](C)(C)C(O)=CC=C(O)[Si](C)(C)C", "tautomer_b": "C[Si](C)(C)C(=O)CCC(=O)[Si](C)(C)C", "delta_h_a_to_b_kj_per_mol": -23, "delta_g_a_to_b_kj_per_mol": -26, "b_at_equilibrium": ">99"}
{"tautomer_a": "C[Si](C)(C)C(=O)CC=C(O)[Si](C)(C)C", "tautomer_b": "C[Si](C)(C)C(=O)CCC(=O)[Si](C)(C)C", "delta_h_a_to_b_kj_per_mol": -15, "delta_g_a_to_b_kj_per_mol": -17, "b_at_equilibrium": ">99"}
{"tautomer_a": "COc1ccc(NC(O)=N[Si](C)(C)C)cc1", "tautomer_b": "COc1ccc(NC(=O)N[Si](C)(C)C)cc1", "delta_h_a_to_b_kj_per_mol": -76, "delta_g_a_to_b_kj_per_mol": -75, "b_at_equilibrium": ">99"}
{"tautomer_a": "COc1ccc(N=C(O)N[Si](C)(C)C)cc1", "tautomer_b": "COc1ccc(NC(=O)N[Si](C)(C)C)cc1", "delta_h_a_to_b_kj_per_mol": -53, "delta_g_a_to_b_kj_per_mol": -54, "b_at_equilibrium": ">99"}
{"tautomer_a": "C=C(O)OC(C)CCC(C)=O", "tautomer_b": "CC(=O)CCC(C)OC(C)=O", "delta_h_a_to_b_kj_per_mol": -113, "delta_g_a_to_b_kj_per_mol": -116, "b_at_equilibrium": ">99"}
{"tautomer_a": "C=C(O)OC(C)CC=C(C)O", "tautomer_b": "CC(=O)CCC(C)OC(C)=O", "delta_h_a_to_b_kj_per_mol": -159, "delta_g_a_to_b_kj_per_mol": -162, "b_at_equilibrium": ">99"}
{"tautomer_a": "CC(=O)OC(C)CC=C(C)O", "tautomer_b": "CC(=O)CCC(C)OC(C)=O", "delta_h_a_to_b_kj_per_mol": -48, "delta_g_a_to_b_kj_per_mol": -50, "b_at_equilibrium": ">99"}
{"tautomer_a": "C=C(O)CCC(C)OC(C)=O", "tautomer_b": "CC(=O)CCC(C)OC(C)=O", "delta_h_a_to_b_kj_per_mol": -58, "delta_g_a_to_b_kj_per_mol": -57, "b_at_equilibrium": ">99"}
{"tautomer_a": "C=C(O)N=c1nno[nH]1", "tautomer_b": "CC(=O)Nc1nnon1", "delta_h_a_to_b_kj_per_mol": -179, "delta_g_a_to_b_kj_per_mol": -181, "b_at_equilibrium": ">99"}
{"tautomer_a": "C=C(O)Nc1nnon1", "tautomer_b": "CC(=O)Nc1nnon1", "delta_h_a_to_b_kj_per_mol": -84, "delta_g_a_to_b_kj_per_mol": -84, "b_at_equilibrium": ">99"}
{"tautomer_a": "CC(=O)N=c1nno[nH]1", "tautomer_b": "CC(=O)Nc1nnon1", "delta_h_a_to_b_kj_per_mol": -88, "delta_g_a_to_b_kj_per_mol": -86, "b_at_equilibrium": ">99"}
{"tautomer_a": "CC(O)=Nc1nnon1", "tautomer_b": "CC(=O)Nc1nnon1", "delta_h_a_to_b_kj_per_mol": -22, "delta_g_a_to_b_kj_per_mol": -24, "b_at_equilibrium": ">99"}
{"tautomer_a": "C#CC1CC(OC)CC=C1O", "tautomer_b": "C#CC1CC(OC)CCC1=O", "delta_h_a_to_b_kj_per_mol": -39, "delta_g_a_to_b_kj_per_mol": -39, "b_at_equilibrium": ">99"}
{"tautomer_a": "C#CC1=C(O)CCC(OC)C1", "tautomer_b": "C#CC1CC(OC)CCC1=O", "delta_h_a_to_b_kj_per_mol": -4, "delta_g_a_to_b_kj_per_mol": -5, "b_at_equilibrium": 87}